# Computed isomers (gas phase, 298.15 K)

## C5H6O3 (±0.18 kcal/mol)

isomer	relative enthalpy (kcal/mol)
O=CCC(=O)/C=C\O	0.0
O=CCC(=O)/C=C/O	7.6

## C11H14O (±0.2 kcal/mol)

isomer	relative enthalpy (kcal/mol)
C#C[C@@H]1C=CCC[C@H]1CC(C)=O	0.2
C#C[C@@H]1C=CCC[C@@H]1CC(C)=O	0.0

## C8H13NS2 (±0.5 kcal/mol)

isomer	relative enthalpy (kcal/mol)
CS[C@@H](CN)Cc1cccs1	4.6
CSC(C)(C)c1csc(N)c1	0.0
N#CCCSSCC1CCC1	17.8

## C11H12N2O (±0.2 kcal/mol)

isomer	relative enthalpy (kcal/mol)
C=C(/C=C/c1ccncc1)NC(C)=O	0.0
C=C(/C=C\c1ccncc1)NC(C)=O	2.5